## Bond lengths and angles of O=C(Nc1cccnn1)N[C@@]1(CCO)CCN[C@H](O)C1 (computed, isolated molecules, atoms numbered as in the SMILES, hydrogens last)

bond	length (Å)
O1=C2	1.221
C2-N3	1.387
N3-C4	1.386
C4:C5	1.402
C5:C6	1.374
C6:C7	1.395
C7:N8	1.327
N8:N9	1.328
C2-N10	1.362
N10-C11	1.470
C11-C12	1.538
C12-C13	1.514
C13-O14	1.433
C11-C15	1.534
C15-C16	1.526
C16-N17	1.463
N17-C18	1.449
C18-O19	1.418
C18-C20	1.523
N9:C4	1.335
C20-C11	1.536

angle	value (degrees)
O1-C2-N3	122.7
O1-C2-N10	125.2
N3-C2-N10	112.1
C2-N3-C4	127.7
N3-C4-C5	124.7
N3-C4-N9	112.0
C5-C4-N9	123.3
C4-C5-C6	115.8
C5-C6-C7	118.4
C6-C7-N8	123.0
C7-N8-N9	119.3
N8-N9-C4	120.2
C2-N10-C11	124.2
N10-C11-C12	105.9